# Computed proton affinities (gas phase, 298.15 K, from a machine-learned potential, ±2 kJ/mol)

## COCC=COP(=O)(O)O

| ion formed | atom | proton affinity (kJ/mol) |
| --- | --- | --- |
| C[OH+]CC=COP(=O)(O)O | O | 903 |

## CP(C)C=COP(=O)(O)O

| ion formed | atom | proton affinity (kJ/mol) |
| --- | --- | --- |
| C[PH+](C)C=COP(=O)(O)O | P | 948 |
| CP(C)C=C[OH+]P(=O)(O)O | O | 750 |